Heart cut from table salt, Na17Cl17, heated, 1.5 ps at each temperature, computed:

| temperature (K) | bonds left from before heating | pieces | outcome |
| --- | --- | --- | --- |
| 300 | 100% | 1 | bends but holds |
| 700 | 95% | 1 | bends but holds |
| 1100 | 80% | 1 | rearranges |
| 1600 | 63% | 2 | loses its order and sheds a piece |
| 2200 | 48% | 2 | loses its order and sheds a piece |

Pieces at the end of 1600 K: Na16Cl16 and NaCl

Relaxed (Å):
Na -4.35 0.03 5.62
Cl -4.07 -0.69 8.07
Cl -4.39 2.62 6.00
Na -4.03 1.90 8.47
Cl -3.39 0.36 -0.74
Na -2.08 0.29 1.55
Cl -2.20 -0.08 4.16
Na -1.72 -0.78 9.21
Cl -0.70 -1.66 11.40
Na -2.98 2.94 -0.63
Cl -1.98 3.02 1.81
Na -2.27 2.77 4.43
Cl -1.97 1.92 10.09
Na -1.24 0.69 12.36
Na -1.00 0.42 -1.79
Cl 0.35 -0.03 0.44
Na -0.01 0.15 5.61
Cl 0.69 -0.02 8.19
Cl -0.71 3.00 -1.90
Na 0.41 2.83 0.49
Cl -0.01 2.84 5.83
Na 0.10 2.73 8.52
Na 2.36 0.24 2.09
Cl 2.41 -0.13 4.69
Na 1.60 -0.42 10.85
Cl 1.20 1.18 13.01
Cl 2.55 2.82 1.97
Na 2.41 2.75 4.57
Cl 1.79 4.41 9.74
Na 2.50 2.84 11.65
Na 3.26 0.44 7.24
Cl 3.71 1.14 9.92
Cl 4.33 2.67 6.33
Na 3.97 3.53 8.66